Calculated bond dissociation enthalpies (isolated molecules, 298.15 K, some bonds left out, machine-learned potential, ±0.5 kcal/mol):

C=Cc1nccc(C(N)=O)n1

bond: radicals formed | bond dissociation enthalpy (kcal/mol)
C-C: C=Cc1n[c]ccn1 + N[C]=O | 97.9
C-N: C=Cc1nccc([C]=O)n1 + [NH2] | 105.9
C-H: C=Cc1n[c]cc(C(N)=O)n1 + [H] | 106.9
C-H: C=[C]c1nccc(C(N)=O)n1 + [H] | 112.3
C-H: [CH]=Cc1nccc(C(N)=O)n1 + [H] | 112.6
C-C: [CH]=C + NC(=O)c1ccn[c]n1 | 115.4
C-H: C=Cc1nc[c]c(C(N)=O)n1 + [H] | 117.2

C#Cc1cccc2ccc(C(C)C)cc12

C-C: C#Cc1cccc2ccc([CH]C)cc12 + [CH3] | 75.5
C-H: C#Cc1cccc2ccc([C](C)C)cc12 + [H] | 85.8
C-C: C#Cc1cccc2cc[c]cc12 + C[CH]C | 101.3
C-H: C#Cc1cccc2ccc(C([CH2])C)cc12 + [H] | 101.5
C-H: C#Cc1cccc2c[c]c(C(C)C)cc12 + [H] | 112.1
C-H: C#Cc1cccc2[c]cc(C(C)C)cc12 + [H] | 112.9
C-H: C#Cc1c[c]cc2ccc(C(C)C)cc12 + [H] | 113.0
C-H: C#Cc1cc[c]c2ccc(C(C)C)cc12 + [H] | 113.2
C-H: C#Cc1cccc2ccc(C(C)C)[c]c12 + [H] | 113.5
C-H: C#Cc1[c]ccc2ccc(C(C)C)cc12 + [H] | 113.9
C-H: [C]#Cc1cccc2ccc(C(C)C)cc12 + [H] | 128.4
C-C: [C]#C + CC(C)c1ccc2ccc[c]c2c1 | 140.7

ON=Cc1conn1

N-O: [OH] + [N]=Cc1conn1 | 65.7
O-H: [O]N=Cc1conn1 + [H] | 85.0
C-H: ON=[C]c1conn1 + [H] | 108.8
C-C: [CH]=NO + [c]1conn1 | 122.3

CN(C)c1cccc2ccc(CO)cc12

C-N: [CH3] + C[N]c1cccc2ccc(CO)cc12 | 65.9
C-O: [CH2]c1ccc2cccc(N(C)C)c2c1 + [OH] | 80.6
C-H: CN(C)c1cccc2ccc([CH]O)cc12 + [H] | 81.9
C-H: [CH2]N(C)c1cccc2ccc(CO)cc12 + [H] | 92.2
C-N: C[N]C + OCc1ccc2ccc[c]c2c1 | 93.9
C-C: CN(C)c1cccc2cc[c]cc12 + [CH2]O | 99.6
O-H: CN(C)c1cccc2ccc(C[O])cc12 + [H] | 105.4
C-H: CN(C)c1c[c]cc2ccc(CO)cc12 + [H] | 112.3
C-H: CN(C)c1[c]ccc2ccc(CO)cc12 + [H] | 112.3
C-H: CN(C)c1cccc2ccc(CO)[c]c12 + [H] | 112.3
C-H: CN(C)c1cccc2[c]cc(CO)cc12 + [H] | 112.9
C-H: CN(C)c1cccc2c[c]c(CO)cc12 + [H] | 113.4
C-H: CN(C)c1cc[c]c2ccc(CO)cc12 + [H] | 113.6

O=CC1CC1C1CCC1

C-H: O=[C]C1CC1C1CCC1 + [H] | 89.4
C-C: [CH]=O + [CH]1CC1C1CCC1 | 95.4
C-H: O=CC1CC1[C]1CCC1 + [H] | 96.1
C-H: O=CC1CC1C1C[CH]C1 + [H] | 100.2
C-H: O=CC1CC1C1[CH]CC1 + [H] | 100.5
C-C: O=CC1[CH]C1 + [CH]1CCC1 | 100.6
C-H: O=C[C]1CC1C1CCC1 + [H] | 104.6
C-H: O=CC1C[C]1C1CCC1 + [H] | 106.0
C-H: O=CC1[CH]C1C1CCC1 + [H] | 109.6

CP(C)C1C=CC=CC=C1

C-P: C[P]C + [CH]1C=CC=CC=C1 | 46.7
C-H: CP(C)[C]1C=CC=CC=C1 + [H] | 74.3
C-P: [CH3] + C[P]C1C=CC=CC=C1 | 74.8
C-H: [CH2]P(C)C1C=CC=CC=C1 + [H] | 97.8
C-H: CP(C)C1C=[C]C=CC=C1 + [H] | 107.2
C-H: CP(C)C1[C]=CC=CC=C1 + [H] | 108.1
C-H: CP(C)C1C=C[C]=CC=C1 + [H] | 108.2

ONCc1nnns1

C-N: [NH]O + [CH2]c1nnns1 | 60.1
N-O: [OH] + [NH]Cc1nnns1 | 63.2
O-H: [O]NCc1nnns1 + [H] | 77.1
C-H: ON[CH]c1nnns1 + [H] | 81.3
N-H: O[N]Cc1nnns1 + [H] | 82.1
C-C: [CH2]NO + [c]1nnns1 | 103.8